Tautomers, computed (gas phase, 298.15 K, ±1.2 to 3 kJ/mol)

{"tautomer_a": "[O-][N+](O)=C1CCC(Cl)O1", "tautomer_b": "O=[N+]([O-])C1CCC(Cl)O1", "delta_h_a_to_b_kj_per_mol": -67.3, "delta_g_a_to_b_kj_per_mol": -66.0}
{"tautomer_a": "[O-][NH+](O)C1=CCC(Cl)O1", "tautomer_b": "O=[N+]([O-])C1CCC(Cl)O1", "delta_h_a_to_b_kj_per_mol": -161.6, "delta_g_a_to_b_kj_per_mol": -159.2}
{"tautomer_a": "[N-]=[N+]=CC=C(O)NCF", "tautomer_b": "[N-]=[N+]=CCC(=O)NCF", "delta_h_a_to_b_kj_per_mol": -76.4, "delta_g_a_to_b_kj_per_mol": -78.1}
{"tautomer_a": "[N-]=[N+]=CCC(O)=NCF", "tautomer_b": "[N-]=[N+]=CCC(=O)NCF", "delta_h_a_to_b_kj_per_mol": -54.4, "delta_g_a_to_b_kj_per_mol": -55.2}
{"tautomer_a": "O=CC1C=C(Cc2ccccc2)N=N1", "tautomer_b": "O=Cc1cc(Cc2ccccc2)[nH]n1", "delta_h_a_to_b_kj_per_mol": -129.4, "delta_g_a_to_b_kj_per_mol": -126.7}
{"tautomer_a": "O=Cc1cc(Cc2ccccc2)n[nH]1", "tautomer_b": "O=Cc1cc(Cc2ccccc2)[nH]n1", "delta_h_a_to_b_kj_per_mol": 0.2, "delta_g_a_to_b_kj_per_mol": 0.4}
{"tautomer_a": "OC=C1C=C(Cc2ccccc2)N=N1", "tautomer_b": "O=Cc1cc(Cc2ccccc2)[nH]n1", "delta_h_a_to_b_kj_per_mol": -96.7, "delta_g_a_to_b_kj_per_mol": -96.9}
{"tautomer_a": "S=C1C=NC(Br)=NC1", "tautomer_b": "Sc1cnc(Br)nc1", "delta_h_a_to_b_kj_per_mol": -110.7, "delta_g_a_to_b_kj_per_mol": -112.9}
{"tautomer_a": "OC1=C(F)CC(c2ccccc2)O1", "tautomer_b": "O=C1OC(c2ccccc2)CC1F", "delta_h_a_to_b_kj_per_mol": -117.4, "delta_g_a_to_b_kj_per_mol": -116.2}
{"tautomer_a": "C=C(O)OC1CC(C)OC1=O", "tautomer_b": "CC(=O)OC1CC(C)OC1=O", "delta_h_a_to_b_kj_per_mol": -101.1, "delta_g_a_to_b_kj_per_mol": -107.0}
{"tautomer_a": "C=C(O)OC1=C(O)OC(C)C1", "tautomer_b": "CC(=O)OC1CC(C)OC1=O", "delta_h_a_to_b_kj_per_mol": -222.7, "delta_g_a_to_b_kj_per_mol": -224.0}
{"tautomer_a": "CC(=O)OC1=C(O)OC(C)C1", "tautomer_b": "CC(=O)OC1CC(C)OC1=O", "delta_h_a_to_b_kj_per_mol": -104.3, "delta_g_a_to_b_kj_per_mol": -105.0}
{"tautomer_a": "COC(O)=CC(O)CC(F)(F)F", "tautomer_b": "COC(=O)CC(O)CC(F)(F)F", "delta_h_a_to_b_kj_per_mol": -109.4, "delta_g_a_to_b_kj_per_mol": -109.6}
{"tautomer_a": "CSN=C(O)O", "tautomer_b": "CSNC(=O)O", "delta_h_a_to_b_kj_per_mol": -71.1, "delta_g_a_to_b_kj_per_mol": -70.9}
{"tautomer_a": "C=C(O)OC=CP", "tautomer_b": "CC(=O)OC=CP", "delta_h_a_to_b_kj_per_mol": -107.4, "delta_g_a_to_b_kj_per_mol": -109.9}
{"tautomer_a": "CS(=O)C1=CCCC1=[N+]([O-])O", "tautomer_b": "CS(=O)C1=CCCC1[N+](=O)[O-]", "delta_h_a_to_b_kj_per_mol": -28.0, "delta_g_a_to_b_kj_per_mol": -27.0}
{"tautomer_a": "C=C(O)OCC=Cc1cccc(SC)c1", "tautomer_b": "CSc1cccc(C=CCOC(C)=O)c1", "delta_h_a_to_b_kj_per_mol": -111.8, "delta_g_a_to_b_kj_per_mol": -113.4}